Computed electron affinities of radicals (isolated molecules, 298.15 K, from a machine-learned potential, ±2 kJ/mol):

radical,anion,electron affinity (kJ/mol)
[CH2]S(=O)(=O)c1ccc2nc(CC)[nH]c2c1,[CH2-]S(=O)(=O)c1ccc2nc(CC)[nH]c2c1,221
CCC1=Nc2ccc(SC)cc2[N]1,CCc1nc2ccc(SC)cc2[n-]1,291
CCC1=Nc2ccc(S(C)(=O)=O)cc2[N]1,CCc1nc2ccc(S(C)(=O)=O)cc2[n-]1,358
CCC1=Nc2ccc([N+](=O)[O-])cc2[N]1,CCc1nc2ccc([N+](=O)[O-])cc2[n-]1,368